## Torsional profiles (computed, isolated molecules, the rest relaxed at each angle, atoms numbered as in the SMILES, hydrogens last, ±0.1 kcal/mol)

### CC(=O)Oc1ccc(Br)cc1

C1-C2-O4-C5 angle (degrees): torsional energy (kcal/mol)
0: 4.1
60: 6.7
120: 6.1
180: 0.0
240: 6.1
300: 6.7

### O=[N+]([O-])c1ccc(-c2ccno2)cc1

O1-N2-C4-C5 angle (degrees): torsional energy (kcal/mol)
0: 0.0
60: 3.7
120: 3.6
180: 0.0
240: 3.6
300: 3.7

### CP(C)[N@@]1C[C@@H]1N

C1-P2-N4-C5 angle (degrees): torsional energy (kcal/mol)
0: 1.3
60: 1.3
120: 0.6
180: 1.8
240: 3.6
300: 3.9

### C=C(C)CC=S

C1-C2-C4-C5 angle (degrees): torsional energy (kcal/mol)
0: 0.7
60: 1.7
120: 0.2
180: 3.7
240: 0.2
300: 1.7